Conformers, computed (isolated molecules, atoms numbered as in the SMILES, hydrogens last, ±0.1 kcal/mol):

CS(=O)(=O)[C@@H]1C=CCC[C@H]1F:

{"conformer": "1", "shape": "C1-S2-C5-C6 -168°", "relative_energy_kcal_per_mol": 0.00}
{"conformer": "2", "shape": "C1-S2-C5-C6 -57°", "relative_energy_kcal_per_mol": 1.18}
{"conformer": "3", "shape": "C1-S2-C5-C6 60°", "relative_energy_kcal_per_mol": 1.59}
{"conformer": "4", "shape": "C1-S2-C5-C6 56°", "relative_energy_kcal_per_mol": 3.09}
{"conformer": "5", "shape": "C1-S2-C5-C6 -64°", "relative_energy_kcal_per_mol": 4.04}

CS(=O)(=O)[C@@H]1C=CCC[C@@H]1[N+](=O)[O-]:

{"conformer": "1", "shape": "C1-S2-C5-C6 -167°; C9-C10-N11-O12 -11°", "relative_energy_kcal_per_mol": 0.00}
{"conformer": "2", "shape": "C1-S2-C5-C6 44°; C9-C10-N11-O12 81°", "relative_energy_kcal_per_mol": 0.66}
{"conformer": "3", "shape": "C1-S2-C5-C6 70°; C9-C10-N11-O12 153°", "relative_energy_kcal_per_mol": 2.16}
{"conformer": "4", "shape": "C1-S2-C5-C6 -76°; C9-C10-N11-O12 5°", "relative_energy_kcal_per_mol": 2.54}
{"conformer": "5", "shape": "C1-S2-C5-C6 31°; C9-C10-N11-O12 10°", "relative_energy_kcal_per_mol": 3.19}

CS(=O)(=O)[C@@H]1C=CCC[C@H]1[N+](=O)[O-]:

{"conformer": "1", "shape": "C1-S2-C5-C6 -58°; C9-C10-N11-O12 129°", "relative_energy_kcal_per_mol": 0.00}
{"conformer": "2", "shape": "C1-S2-C5-C6 59°; C9-C10-N11-O12 115°", "relative_energy_kcal_per_mol": 0.82}
{"conformer": "3", "shape": "C1-S2-C5-C6 55°; C9-C10-N11-O12 -94°", "relative_energy_kcal_per_mol": 0.84}
{"conformer": "4", "shape": "C1-S2-C5-C6 -72°; C9-C10-N11-O12 -89°", "relative_energy_kcal_per_mol": 1.37}

CS(=O)(=O)[C@@H]1CC=CCC1:

{"conformer": "1", "shape": "C1-S2-C5-C6 -60°", "relative_energy_kcal_per_mol": 0.00}
{"conformer": "2", "shape": "C1-S2-C5-C6 70°", "relative_energy_kcal_per_mol": 0.33}
{"conformer": "3", "shape": "C1-S2-C5-C6 47°", "relative_energy_kcal_per_mol": 1.62}
{"conformer": "4", "shape": "C1-S2-C5-C6 -74°", "relative_energy_kcal_per_mol": 2.11}